Distorted molecules, calculated positions (Å) and forces (kcal/mol/Å, ±0.2). Atoms in the order of the SMILES, hydrogens last

O=C(O)/C=N\CCF

Energy above the relaxed shape: 19.2 kcal/mol

Positions:
O1 -0.218 2.004 0.908
C2 -0.464 1.878 -0.335
O3 -0.492 2.864 -1.191
C4 -0.878 0.636 -1.008
N5 -0.626 -0.575 -0.649
C6 0.071 -0.815 0.637
C7 0.770 -2.154 0.490
F8 1.921 -1.973 -0.347
H9 -0.227 3.619 -0.720
H10 -1.328 0.700 -1.856
H11 0.734 0.021 0.918
H12 -0.673 -0.982 1.491
H13 1.210 -2.466 1.411
H14 0.206 -2.917 0.057

Forces:
O1 -13.0 -3.3 -96.3
C2 0.9 -11.9 107.2
O3 -5.7 -13.3 -31.4
C4 70.6 -53.3 113.7
N5 -4.5 20.9 26.5
C6 -18.2 -19.7 3.4
C7 57.4 47.8 -1.7
F8 -19.7 -2.4 5.0
H9 13.4 46.4 22.3
H10 -64.5 20.8 -122.5
H11 -3.5 -16.1 -0.3
H12 14.5 12.7 -29.0
H13 -1.0 -6.6 19.0
H14 -26.7 -21.9 -16.1

C=CC[C@@H](F)COc1ccccc1

Energy above the relaxed shape: 162.0 kcal/mol

Positions:
C1 -2.909 -1.091 -3.492
C2 -2.558 -1.900 -2.428
C3 -1.323 -1.544 -1.653
C4 -1.706 -1.286 -0.085
F5 -2.135 -2.462 0.413
C6 -0.566 -0.829 0.811
O7 -0.014 0.336 0.347
C8 0.906 0.916 0.898
C9 1.739 0.315 2.017
C10 2.871 0.969 2.542
C11 3.125 2.301 2.121
C12 2.396 2.916 1.005
C13 1.349 2.311 0.549
H14 -3.786 -1.415 -4.029
H15 -2.394 -0.260 -3.793
H16 -2.953 -2.670 -2.196
H17 -0.922 -0.514 -1.959
H18 -0.691 -2.186 -1.695
H19 -2.476 -0.566 -0.089
H20 -0.799 -0.901 1.654
H21 0.363 -1.544 0.436
H22 1.318 -0.432 2.300
H23 3.318 0.647 3.336
H24 4.138 2.775 2.492
H25 2.616 3.912 0.688
H26 0.725 2.723 -0.328

Forces:
C1 -34.9 -98.0 58.3
C2 135.5 271.9 -105.1
C3 -175.0 229.5 60.8
C4 39.2 3.1 -64.1
F5 -14.3 -24.2 18.7
C6 147.4 -70.7 -350.0
O7 -138.0 3.0 -81.1
C8 218.2 108.7 145.4
C9 46.7 224.1 -142.8
C10 -94.9 91.1 -114.6
C11 54.4 3.4 -18.2
C12 88.5 9.8 97.4
C13 -146.0 -100.6 -98.2
H14 -1.9 7.1 -8.6
H15 28.3 43.7 -11.2
H16 -127.5 -221.1 60.5
H17 -9.2 -37.0 1.3
H18 180.8 -177.7 -9.2
H19 -28.4 17.2 4.1
H20 -70.1 -13.4 301.6
H21 -52.4 10.9 45.0
H22 -88.4 -213.6 92.9
H23 65.3 -51.3 100.8
H24 -54.9 -16.6 -15.4
H25 7.9 7.5 -2.5
H26 23.9 -6.8 34.1

NC(=O)COC(=O)CON=O

Energy above the relaxed shape: 182.3 kcal/mol

Positions:
N1 -0.991 1.760 -1.407
C2 0.021 1.295 -2.168
O3 0.314 1.510 -3.101
C4 0.933 0.157 -1.277
O5 0.190 -0.066 -0.023
C6 0.984 -0.982 0.726
O7 2.042 -1.342 0.428
C8 0.490 -1.172 2.051
O9 -0.641 -0.414 2.045
N10 -1.977 -1.243 1.583
O11 -3.045 -0.809 1.680
H12 -1.627 2.469 -1.847
H13 -1.271 1.485 -0.523
H14 1.995 0.626 -1.059
H15 0.973 -0.482 -2.002
H16 0.118 -2.221 2.085
H17 0.973 -0.928 2.642

Forces:
N1 -57.7 70.8 -47.8
C2 -150.5 -207.5 729.9
O3 206.6 173.1 -712.2
C4 -12.0 178.8 84.7
O5 66.6 -58.7 -35.1
C6 -29.1 71.8 -17.7
O7 80.0 -37.1 -46.1
C8 -389.4 -207.0 -395.7
O9 -106.8 63.4 55.2
N10 2.1 -39.0 -2.7
O11 51.3 22.3 7.4
H12 23.9 -25.6 12.9
H13 3.3 -21.8 36.5
H14 -51.9 -23.4 -9.7
H15 7.7 -117.2 -73.4
H16 20.9 2.7 11.3
H17 335.0 154.6 402.6